Bonds broken and formed, computed (gas phase, 298.15 K, bond dissociation enthalpies in kcal/mol, ±0.6 kcal/mol)

COCC=NCC(C)C + F -> CC(C)CF + COCC=N; broken C-N in COCC=NCC(C)C 75.6, F-H in F 136.3; formed C-F in CC(C)CF 113.2, N-H in COCC=N 90.7; ΔH 211.9 - 203.9 = 8.0 kcal/mol

C=Cc1ccc(B(O)O)c(C)c1C(C)=O + [H][H] -> C=Cc1ccc(B(O)O)c(C)c1C=O + C; broken C-C in C=Cc1ccc(B(O)O)c(C)c1C(C)=O 82.0, H-H in [H][H] 104.1; formed C-H in C=Cc1ccc(B(O)O)c(C)c1C=O 87.6, C-H in C 104.7; ΔH 186.1 - 192.3 = -6.2 kcal/mol